Relaxed molecules: calculated positions (Å); atoms in the order of the SMILES, hydrogens last

# O=C1OC[C@H]([C@H]2CO2)[C@@H]1CCO

atom x y z
O1 -1.231 2.985 0.266
C2 -1.346 1.803 0.133
O3 -2.386 1.111 0.666
C4 -2.265 -0.282 0.337
C5 -0.785 -0.503 0.026
C6 -0.030 -0.768 1.300
C7 0.297 -2.133 1.710
O8 1.307 -1.270 1.167
C9 -0.427 0.846 -0.610
C10 1.024 1.299 -0.604
C11 1.862 0.613 -1.669
O12 1.784 -0.801 -1.626
H13 -2.624 -0.850 1.192
H14 -2.892 -0.495 -0.528
H15 -0.628 -1.330 -0.663
H16 -0.130 -0.018 2.079
H17 0.013 -2.954 1.064
H18 0.425 -2.366 2.757
H19 -0.789 0.836 -1.645
H20 1.462 1.137 0.382
H21 1.042 2.377 -0.779
H22 2.900 0.948 -1.584
H23 1.504 0.898 -2.658
H24 1.915 -1.081 -0.713

Bonds of each atom but hydrogen, with their lengths:
O1: C2 1.195
C2: O1 1.195, O3 1.358, C9 1.521
O3: C2 1.358, C4 1.436
C4: O3 1.436, C5 1.528, H13 1.087, H14 1.089
C5: C4 1.528, C6 1.504, C9 1.534, H15 1.088
C6: C5 1.504, C7 1.462, O8 1.434, H16 1.086
C7: C6 1.462, O8 1.435, H17 1.083, H18 1.080
O8: C6 1.434, C7 1.435
C9: C2 1.521, C5 1.534, C10 1.520, H19 1.097
C10: C9 1.520, C11 1.519, H20 1.091, H21 1.092
C11: C10 1.519, O12 1.417, H22 1.094, H23 1.090
O12: C11 1.417, H24 0.964

Double bond: O1=C2

Angles: O1–C2–O3 122°, O1–C2–C9 128°, O3–C2–C9 110°, C2–O3–C4 110°, O3–C4–C5 106°, C4–C5–C6 110°, C4–C5–C9 101°, C6–C5–C9 113°, C5–C6–C7 121°, C5–C6–O8 117°, C7–C6–O8 59°, C6–C7–O8 59°, C6–O8–C7 61°, C2–C9–C5 102°, C2–C9–C10 113°, C5–C9–C10 119°, C9–C10–C11 113°, C10–C11–O12 114°

# C#C/C(CC=O)=N\O

atom x y z
C1 -1.843 1.637 -0.581
C2 -1.128 0.683 -0.397
C3 -0.270 -0.421 -0.105
C4 0.658 -0.334 1.064
C5 1.789 0.646 0.862
O6 2.013 1.222 -0.171
N7 -0.244 -1.512 -0.782
O8 -1.142 -1.487 -1.839
H9 -2.472 2.472 -0.767
H10 0.116 -0.042 1.967
H11 1.095 -1.317 1.252
H12 2.431 0.799 1.747
H13 -1.003 -2.345 -2.248

Bonds of each atom but hydrogen, with their lengths:
C1: C2 1.206, H9 1.062
C2: C1 1.206, C3 1.428
C3: C2 1.428, C4 1.495, N7 1.284
C4: C3 1.495, C5 1.510, H10 1.093, H11 1.092
C5: C4 1.510, O6 1.204, H12 1.104
O6: C5 1.204
N7: C3 1.284, O8 1.387
O8: N7 1.387, H13 0.961

Double bonds: C3=N7, C5=O6
Triple bond: C1#C2

Angles: C1–C2–C3 177°, C2–C3–C4 119°, C2–C3–N7 124°, C4–C3–N7 117°, C3–C4–C5 113°, C4–C5–O6 124°, C3–N7–O8 112°

# CC#C/C=C\N(C)CNC(C)=O

atom x y z
C1 -1.468 3.465 -0.697
C2 -1.773 2.048 -0.518
C3 -2.028 0.869 -0.406
C4 -2.393 -0.493 -0.223
C5 -1.627 -1.603 -0.363
N6 -0.334 -1.758 -0.793
C7 0.371 -2.937 -0.313
C8 0.483 -0.602 -1.071
N9 0.896 0.148 0.096
C10 2.061 -0.112 0.749
C11 2.303 0.717 1.986
O12 2.847 -0.966 0.374
H13 -1.607 4.016 0.233
H14 -2.115 3.907 -1.452
H15 -0.435 3.600 -1.018
H16 -3.416 -0.671 0.076
H17 -2.103 -2.545 -0.126
H18 -0.298 -3.794 -0.355
H19 0.735 -2.817 0.710
H20 1.229 -3.126 -0.955
H21 -0.073 0.064 -1.723
H22 1.385 -0.945 -1.571
H23 0.252 0.831 0.459
H24 3.366 0.921 2.067
H25 1.742 1.650 1.981
H26 2.003 0.135 2.856

Bonds of each atom but hydrogen, with their lengths:
C1: C2 1.460, H13 1.090, H14 1.088, H15 1.090
C2: C1 1.460, C3 1.211
C3: C2 1.211, C4 1.422
C4: C3 1.422, C5 1.356, H16 1.081
C5: C4 1.356, N6 1.371, H17 1.082
N6: C5 1.371, C7 1.455, C8 1.443
C7: N6 1.455, H18 1.088, H19 1.092, H20 1.088
C8: N6 1.443, N9 1.447, H21 1.085, H22 1.087
N9: C8 1.447, C10 1.361, H23 1.006
C10: N9 1.361, C11 1.509, O12 1.220
C11: C10 1.509, H24 1.085, H25 1.089, H26 1.089
O12: C10 1.220

Double bonds: C4=C5, C10=O12
Triple bond: C2#C3

Angles: C1–C2–C3 178°, C2–C3–C4 177°, C3–C4–C5 129°, C4–C5–N6 131°, C5–N6–C7 116°, C5–N6–C8 120°, C7–N6–C8 116°, N6–C8–N9 115°, C8–N9–C10 122°, N9–C10–C11 115°, N9–C10–O12 123°, C11–C10–O12 122°

# COc1ccc(N[C@H](C(=O)O)[C@H]2CO2)cc1

atom x y z
C1 -2.023 2.791 3.490
O2 -1.635 1.433 3.437
C3 -0.928 1.040 2.343
C4 -0.559 -0.306 2.308
C5 0.167 -0.807 1.243
C6 0.523 0.021 0.173
N7 1.294 -0.482 -0.905
C8 0.857 -1.709 -1.552
C9 2.000 -2.727 -1.659
O10 1.878 -3.763 -2.254
O11 3.112 -2.377 -1.014
C12 0.271 -1.458 -2.928
C13 -0.622 -0.331 -3.165
O14 0.753 -0.282 -3.583
C15 0.155 1.358 0.216
C16 -0.560 1.877 1.296
H17 -2.572 2.909 4.418
H18 -1.154 3.450 3.495
H19 -2.670 3.050 2.650
H20 -0.839 -0.940 3.136
H21 0.472 -1.845 1.251
H22 1.452 0.226 -1.613
H23 0.092 -2.196 -0.946
H24 2.926 -1.488 -0.656
H25 0.207 -2.335 -3.558
H26 -1.337 -0.378 -3.974
H27 -0.869 0.330 -2.342
H28 0.429 2.015 -0.600
H29 -0.825 2.923 1.294

Bonds of each atom but hydrogen, with their lengths:
C1: O2 1.413, H17 1.085, H18 1.091, H19 1.091
O2: C1 1.413, C3 1.361
C3: O2 1.361, C4 1.396, C16 1.390
C4: C3 1.396, C5 1.383, H20 1.080
C5: C4 1.383, C6 1.399, H21 1.082
C6: C5 1.399, N7 1.418, C15 1.387
N7: C6 1.418, C8 1.454, H22 1.014
C8: N7 1.454, C9 1.534, C12 1.517, H23 1.091
C9: C8 1.534, O10 1.201, O11 1.332
O10: C9 1.201
O11: C9 1.332, H24 0.976
C12: C8 1.517, C13 1.457, O14 1.430, H25 1.082
C13: C12 1.457, O14 1.438, H26 1.081, H27 1.084
O14: C12 1.430, C13 1.438
C15: C6 1.387, C16 1.395, H28 1.083
C16: C3 1.390, C15 1.395, H29 1.079

Double bond: C9=O10
Aromatic bonds: C3:C4, C3:C16, C4:C5, C5:C6, C6:C15, C15:C16

Angles: C1–O2–C3 117°, O2–C3–C4 116°, O2–C3–C16 125°, C4–C3–C16 119°, C3–C4–C5 120°, C4–C5–C6 121°, C5–C6–N7 121°, C5–C6–C15 119°, N7–C6–C15 121°, C6–N7–C8 118°, N7–C8–C9 112°, N7–C8–C12 112°, C9–C8–C12 110°, C8–C9–O10 122°, C8–C9–O11 114°, O10–C9–O11 123°, C8–C12–C13 121°, C8–C12–O14 115°, C13–C12–O14 60°, C12–C13–O14 59°, C12–O14–C13 61°, C6–C15–C16 121°, C3–C16–C15 120°

# C[S@](=O)c1ccc([Si](C)(C)C)s1

atom x y z
C1 3.402 2.280 1.808
S2 3.789 0.565 1.425
O3 4.864 0.590 0.411
C4 2.289 0.219 0.536
C5 2.249 -0.040 -0.804
C6 0.928 -0.337 -1.239
C7 -0.015 -0.314 -0.239
Si8 -1.847 -0.670 -0.355
C9 -2.366 -0.363 -2.118
C10 -2.166 -2.445 0.120
C11 -2.746 0.464 0.821
S12 0.741 0.079 1.262
H13 2.510 2.314 2.431
H14 3.248 2.810 0.871
H15 4.259 2.681 2.345
H16 3.133 -0.014 -1.422
H17 0.681 -0.558 -2.268
H18 -1.836 -1.020 -2.809
H19 -2.171 0.667 -2.414
H20 -3.434 -0.553 -2.238
H21 -1.817 -2.645 1.134
H22 -1.651 -3.132 -0.552
H23 -3.232 -2.670 0.082
H24 -2.557 1.512 0.587
H25 -3.823 0.293 0.771
H26 -2.432 0.289 1.852

Bonds of each atom but hydrogen, with their lengths:
C1: S2 1.799, H13 1.089, H14 1.087, H15 1.088
S2: C1 1.799, O3 1.478, C4 1.778
O3: S2 1.478
C4: S2 1.778, C5 1.365, S12 1.716
C5: C4 1.365, C6 1.422, H16 1.079
C6: C5 1.422, C7 1.375, H17 1.081
C7: C6 1.375, Si8 1.870, S12 1.726
Si8: C7 1.870, C9 1.863, C10 1.865, C11 1.865
C9: Si8 1.863, H18 1.091, H19 1.089, H20 1.091
C10: Si8 1.865, H21 1.091, H22 1.090, H23 1.090
C11: Si8 1.865, H24 1.090, H25 1.092, H26 1.092
S12: C4 1.716, C7 1.726

Double bond: S2=O3
Aromatic bonds: C4:C5, C4:S12, C5:C6, C6:C7, C7:S12

Angles: C1–S2–O3 107°, C1–S2–C4 96°, O3–S2–C4 106°, S2–C4–C5 124°, S2–C4–S12 124°, C5–C4–S12 112°, C4–C5–C6 112°, C5–C6–C7 114°, C6–C7–Si8 129°, C6–C7–S12 110°, Si8–C7–S12 122°, C7–Si8–C9 107°, C7–Si8–C10 109°, C7–Si8–C11 109°, C9–Si8–C10 110°, C9–Si8–C11 111°, C10–Si8–C11 110°, C4–S12–C7 93°

# O=C(O)C/C=C/C=C\C=C/c1ccco1

atom x y z
O1 1.602 2.750 -4.558
C2 2.577 2.621 -3.867
O3 3.829 2.595 -4.370
C4 2.590 2.497 -2.365
C5 1.231 2.272 -1.792
C6 0.942 1.273 -0.946
C7 -0.381 1.078 -0.389
C8 -0.769 0.091 0.451
C9 0.092 -0.960 0.942
C10 -0.246 -1.977 1.767
C11 -1.512 -2.296 2.374
C12 -1.845 -3.334 3.198
C13 -3.228 -3.182 3.512
C14 -3.638 -2.068 2.858
O15 -2.611 -1.513 2.162
H16 3.739 2.699 -5.325
H17 3.282 1.703 -2.087
H18 3.025 3.429 -1.991
H19 0.452 2.961 -2.095
H20 1.730 0.583 -0.669
H21 -1.127 1.804 -0.691
H22 -1.798 0.081 0.775
H23 1.125 -0.945 0.618
H24 0.529 -2.684 2.033
H25 -1.175 -4.106 3.534
H26 -3.835 -3.813 4.135
H27 -4.580 -1.558 2.787

Bonds of each atom but hydrogen, with their lengths:
O1: C2 1.202
C2: O1 1.202, O3 1.350, C4 1.507
O3: C2 1.350, H16 0.965
C4: C2 1.507, C5 1.492, H17 1.089, H18 1.094
C5: C4 1.492, C6 1.341, H19 1.083
C6: C5 1.341, C7 1.449, H20 1.083
C7: C6 1.449, C8 1.353, H21 1.084
C8: C7 1.353, C9 1.445, H22 1.079
C9: C8 1.445, C10 1.352, H23 1.083
C10: C9 1.352, C11 1.440, H24 1.082
C11: C10 1.440, C12 1.366, O15 1.366
C12: C11 1.366, C13 1.426, H25 1.076
C13: C12 1.426, C14 1.355, H26 1.075
C14: C13 1.355, O15 1.359, H27 1.074
O15: C11 1.366, C14 1.359

Double bonds: O1=C2, C5=C6, C7=C8, C9=C10
Aromatic bonds: C11:C12, C11:O15, C12:C13, C13:C14, C14:O15

Angles: O1–C2–O3 123°, O1–C2–C4 126°, O3–C2–C4 111°, C2–C4–C5 113°, C4–C5–C6 123°, C5–C6–C7 123°, C6–C7–C8 127°, C7–C8–C9 125°, C8–C9–C10 127°, C9–C10–C11 130°, C10–C11–C12 130°, C10–C11–O15 121°, C12–C11–O15 109°, C11–C12–C13 107°, C12–C13–C14 106°, C13–C14–O15 111°, C11–O15–C14 107°